## Calculated conformers (isolated molecules, atoms numbered as in the SMILES, hydrogens last, from a machine-learned potential, ±0.1 kcal/mol)

### CC[C@]1(Oc2cc(Br)ccc2[P@@](C)CC#N)C[C@H]1CN

| conformer | shape | ΔE (kcal/mol) |
| --- | --- | --- |
| 1 | C1-C2-C3-O4 -55°; C2-C3-O4-C5 -80°; C3-O4-C5-C6 1°; C10-C11-P12-C13 12°; C11-P12-C14-C15 -51° | 0.00 |
| 2 | C1-C2-C3-O4 -60°; C2-C3-O4-C5 -86°; C3-O4-C5-C6 7°; C10-C11-P12-C13 12°; C11-P12-C14-C15 -169° | 1.58 |
| 3 | C1-C2-C3-O4 -174°; C2-C3-O4-C5 77°; C3-O4-C5-C6 4°; C10-C11-P12-C13 17°; C11-P12-C14-C15 -46° | 1.79 |
| 4 | C1-C2-C3-O4 169°; C2-C3-O4-C5 -80°; C3-O4-C5-C6 0°; C10-C11-P12-C13 13°; C11-P12-C14-C15 -52° | 2.20 |
| 5 | C1-C2-C3-O4 57°; C2-C3-O4-C5 67°; C3-O4-C5-C6 15°; C10-C11-P12-C13 4°; C11-P12-C14-C15 85° | 2.55 |

### N[C@H](O)c1cccc(CCn2c(Cl)ccc2Cl)c1CCO

| conformer | shape | ΔE (kcal/mol) |
| --- | --- | --- |
| 1 | H22-N1-C2-O3 154°; N1-C2-O3-H25 -30°; N1-C2-C4-C5 102°; C7-C8-C9-C10 -83°; C8-C9-C10-N11 -67° | 0.00 |
| 2 | H22-N1-C2-O3 92°; N1-C2-O3-H25 35°; N1-C2-C4-C5 -108°; C7-C8-C9-C10 -79°; C8-C9-C10-N11 63°; hydrogen bond O21-H···O3 1.91 Å | 0.62 |
| 3 | H22-N1-C2-O3 79°; N1-C2-O3-H25 40°; N1-C2-C4-C5 95°; C7-C8-C9-C10 -84°; C8-C9-C10-N11 -68° | 0.63 |
| 4 | H22-N1-C2-O3 179°; N1-C2-O3-H25 -60°; N1-C2-C4-C5 23°; C7-C8-C9-C10 -77°; C8-C9-C10-N11 57° | 0.95 |
| 5 | H22-N1-C2-O3 79°; N1-C2-O3-H25 40°; N1-C2-C4-C5 71°; C7-C8-C9-C10 92°; C8-C9-C10-N11 -57° | 1.91 |

### CC(C)(C)[C@](Nc1ccccc1)(OC#N)c1cccnc1NO

| conformer | shape | ΔE (kcal/mol) |
| --- | --- | --- |
| 1 | C1-C2-C5-N6 172°; C2-C5-N6-C7 -179°; C5-N6-C7-C8 5°; C2-C5-O13-C14 93°; C2-C5-C16-C17 88°; hydrogen bond O23-H···N20 1.86 Å | 0.00 |
| 2 | C1-C2-C5-N6 56°; C2-C5-N6-C7 180°; C5-N6-C7-C8 6°; C2-C5-O13-C14 93°; C2-C5-C16-C17 -91°; hydrogen bond N22-H···O13 1.98 Å; hydrogen bond O23-H···N20 1.85 Å | 0.85 |
| 3 | C1-C2-C5-N6 63°; C2-C5-N6-C7 -49°; C5-N6-C7-C8 -73°; C2-C5-O13-C14 174°; C2-C5-C16-C17 89°; hydrogen bond O23-H···N20 1.87 Å | 4.07 |
| 4 | C1-C2-C5-N6 -64°; C2-C5-N6-C7 177°; C5-N6-C7-C8 -169°; C2-C5-O13-C14 95°; C2-C5-C16-C17 -81°; hydrogen bond O23-H···O13 2.06 Å | 6.17 |
| 5 | C1-C2-C5-N6 -51°; C2-C5-N6-C7 -57°; C5-N6-C7-C8 -62°; C2-C5-O13-C14 -35°; C2-C5-C16-C17 85°; hydrogen bond O23-H···N20 1.87 Å | 10.05 |

### CCN1CCC(N)CC1

| conformer | shape | ΔE (kcal/mol) |
| --- | --- | --- |
| 1 | C1-C2-N3-C4 -170°; C5-C6-N7-H20 179°; C2 on N3 equatorial; N7 on C6 equatorial | 0.00 |
| 2 | C1-C2-N3-C4 170°; C5-C6-N7-H20 -61°; C2 on N3 equatorial; N7 on C6 equatorial | 0.00 |
| 3 | C1-C2-N3-C4 170°; C5-C6-N7-H20 62°; C2 on N3 equatorial; N7 on C6 equatorial | 0.04 |
| 4 | C1-C2-N3-C4 69°; C5-C6-N7-H20 -62°; C2 on N3 equatorial; N7 on C6 axial | 0.79 |
| 5 | C1-C2-N3-C4 -64°; C5-C6-N7-H20 -178°; C2 on N3 equatorial; N7 on C6 equatorial | 1.11 |